Computed forces (±0.00018 hartree/bohr), one bond to hydrogen stretched or pressed. Atoms in the order of the SMILES, hydrogens last

molecule,bond,relaxed length (bohr),length (bohr),"force on H, away from its neighbour (hartree/bohr)",energy above the relaxed shape (hartree)
O=[N+]([O-])c1ccc(-c2cc(CCO)no2)cc1,C5–H18,2.038,2.241,-0.0558,0.0063